**Tautomeric equilibria, calculated (gas phase, 298.15 K, ±0.016 to 0.03 eV)**

{"tautomer_a": "C=C(O)OCC(=O)c1ccc([N+](=O)[O-])cc1", "tautomer_b": "CC(=O)OCC(=O)c1ccc([N+](=O)[O-])cc1", "delta_h_a_to_b_ev": -1.168, "delta_g_a_to_b_ev": -1.193}
{"tautomer_a": "C=C(O)OC=C(O)c1ccc([N+](=O)[O-])cc1", "tautomer_b": "CC(=O)OCC(=O)c1ccc([N+](=O)[O-])cc1", "delta_h_a_to_b_ev": -1.441, "delta_g_a_to_b_ev": -1.450}
{"tautomer_a": "CC(=O)OC=C(O)c1ccc([N+](=O)[O-])cc1", "tautomer_b": "CC(=O)OCC(=O)c1ccc([N+](=O)[O-])cc1", "delta_h_a_to_b_ev": -0.318, "delta_g_a_to_b_ev": -0.299}
{"tautomer_a": "C=C(O)OCC=COS(C)(=O)=O", "tautomer_b": "CC(=O)OCC=COS(C)(=O)=O", "delta_h_a_to_b_ev": -1.225, "delta_g_a_to_b_ev": -1.230}
{"tautomer_a": "CCn1[nH]c(=NNC(C)(C)C)nc1N(CN)CO", "tautomer_b": "CCn1nc(NNC(C)(C)C)nc1N(CN)CO", "delta_h_a_to_b_ev": -0.602, "delta_g_a_to_b_ev": -0.604}
{"tautomer_a": "CC(=O)N=CC=CN", "tautomer_b": "CC(=O)NC=CC=N", "delta_h_a_to_b_ev": -0.214, "delta_g_a_to_b_ev": -0.218}
{"tautomer_a": "C=C(O)N=CC=CN", "tautomer_b": "CC(=O)NC=CC=N", "delta_h_a_to_b_ev": -0.920, "delta_g_a_to_b_ev": -0.936}
{"tautomer_a": "C=C(O)NC=CC=N", "tautomer_b": "CC(=O)NC=CC=N", "delta_h_a_to_b_ev": -1.076, "delta_g_a_to_b_ev": -1.106}
{"tautomer_a": "C=C(O)N=CCC=N", "tautomer_b": "CC(=O)NC=CC=N", "delta_h_a_to_b_ev": -1.362, "delta_g_a_to_b_ev": -1.351}
{"tautomer_a": "OC(O)=CN=CCc1ccccc1", "tautomer_b": "O=C(O)CN=CCc1ccccc1", "delta_h_a_to_b_ev": -0.683, "delta_g_a_to_b_ev": -0.683}
{"tautomer_a": "CC(C)C1CC([N+](=O)[O-])=C(O)O1", "tautomer_b": "CC(C)C1CC([N+](=O)[O-])C(=O)O1", "delta_h_a_to_b_ev": -0.404, "delta_g_a_to_b_ev": -0.430}
{"tautomer_a": "CC(C)C1CC(=[N+]([O-])O)C(=O)O1", "tautomer_b": "CC(C)C1CC([N+](=O)[O-])C(=O)O1", "delta_h_a_to_b_ev": -0.188, "delta_g_a_to_b_ev": -0.216}
{"tautomer_a": "C#CCC(O)=CN(C)C", "tautomer_b": "C#CCC(=O)CN(C)C", "delta_h_a_to_b_ev": -0.221, "delta_g_a_to_b_ev": -0.231}
{"tautomer_a": "C#CC=C(O)CN(C)C", "tautomer_b": "C#CCC(=O)CN(C)C", "delta_h_a_to_b_ev": -0.071, "delta_g_a_to_b_ev": -0.102}